## Conformers (calculated, isolated molecules, atoms numbered as in the SMILES, hydrogens last, ±0.1 kcal/mol)

### COC(=O)c1cccc(CCO)c1

{"conformer": "1", "shape": "C1-O2-C3-O4 0°; O2-C3-C5-C6 179°; C8-C9-C10-C11 -95°; C9-C10-C11-O12 63°; C10-C11-O12-H24 -61°", "energy_above_the_lowest_kcal_per_mol": 0.00}
{"conformer": "2", "shape": "C1-O2-C3-O4 0°; O2-C3-C5-C6 -2°; C8-C9-C10-C11 -81°; C9-C10-C11-O12 -64°; C10-C11-O12-H24 58°", "energy_above_the_lowest_kcal_per_mol": 0.17}
{"conformer": "3", "shape": "C1-O2-C3-O4 0°; O2-C3-C5-C6 -2°; C8-C9-C10-C11 89°; C9-C10-C11-O12 -180°; C10-C11-O12-H24 -177°", "energy_above_the_lowest_kcal_per_mol": 0.99}
{"conformer": "4", "shape": "C1-O2-C3-O4 0°; O2-C3-C5-C6 180°; C8-C9-C10-C11 -89°; C9-C10-C11-O12 -180°; C10-C11-O12-H24 -180°", "energy_above_the_lowest_kcal_per_mol": 1.01}
{"conformer": "5", "shape": "C1-O2-C3-O4 0°; O2-C3-C5-C6 -1°; C8-C9-C10-C11 -88°; C9-C10-C11-O12 177°; C10-C11-O12-H24 65°", "energy_above_the_lowest_kcal_per_mol": 1.02}

### C=C/C(O)=C/C(=O)CS(C)(=O)=O

{"conformer": "1", "shape": "C1-C2-C3-O4 0°; C2-C3-O4-H16 179°; C3-C5-C6-O7 1°; C5-C6-C8-S9 -88°; C6-C8-S9-C10 -61°; hydrogen bond O4-H···O7 1.67 Å", "energy_above_the_lowest_kcal_per_mol": 0.00}
{"conformer": "2", "shape": "C1-C2-C3-O4 0°; C2-C3-O4-H16 -179°; C3-C5-C6-O7 -1°; C5-C6-C8-S9 91°; C6-C8-S9-C10 67°; hydrogen bond O4-H···O7 1.67 Å", "energy_above_the_lowest_kcal_per_mol": 0.00}
{"conformer": "3", "shape": "C1-C2-C3-O4 -161°; C2-C3-O4-H16 179°; C3-C5-C6-O7 0°; C5-C6-C8-S9 -85°; C6-C8-S9-C10 -61°; hydrogen bond O4-H···O7 1.65 Å", "energy_above_the_lowest_kcal_per_mol": 1.88}
{"conformer": "4", "shape": "C1-C2-C3-O4 -169°; C2-C3-O4-H16 -179°; C3-C5-C6-O7 -1°; C5-C6-C8-S9 91°; C6-C8-S9-C10 65°; hydrogen bond O4-H···O7 1.65 Å", "energy_above_the_lowest_kcal_per_mol": 2.07}
{"conformer": "5", "shape": "C1-C2-C3-O4 1°; C2-C3-O4-H16 180°; C3-C5-C6-O7 0°; C5-C6-C8-S9 -60°; C6-C8-S9-C10 -170°; hydrogen bond O4-H···O7 1.67 Å", "energy_above_the_lowest_kcal_per_mol": 2.15}

### C=C/C(O)=C\C(=O)CS(C)(=O)=O

{"conformer": "1", "shape": "C1-C2-C3-O4 -1°; C2-C3-O4-H16 178°; C3-C5-C6-O7 -6°; C5-C6-C8-S9 80°; C6-C8-S9-C10 60°", "energy_above_the_lowest_kcal_per_mol": 0.00}
{"conformer": "2", "shape": "C1-C2-C3-O4 14°; C2-C3-O4-H16 10°; C3-C5-C6-O7 8°; C5-C6-C8-S9 -88°; C6-C8-S9-C10 -61°", "energy_above_the_lowest_kcal_per_mol": 1.68}
{"conformer": "3", "shape": "C1-C2-C3-O4 -14°; C2-C3-O4-H16 -12°; C3-C5-C6-O7 2°; C5-C6-C8-S9 -91°; C6-C8-S9-C10 -66°", "energy_above_the_lowest_kcal_per_mol": 1.74}

### COc1cc(CN)[nH]n1

{"conformer": "1", "shape": "C1-O2-C3-C4 180°; C4-C5-C6-N7 -152°; C5-C6-N7-H16 73°", "energy_above_the_lowest_kcal_per_mol": 0.00}
{"conformer": "2", "shape": "C1-O2-C3-C4 179°; C4-C5-C6-N7 85°; C5-C6-N7-H16 -58°", "energy_above_the_lowest_kcal_per_mol": 1.96}
{"conformer": "3", "shape": "C1-O2-C3-C4 180°; C4-C5-C6-N7 -30°; C5-C6-N7-H16 -63°", "energy_above_the_lowest_kcal_per_mol": 2.39}
{"conformer": "4", "shape": "C1-O2-C3-C4 0°; C4-C5-C6-N7 -154°; C5-C6-N7-H16 -169°", "energy_above_the_lowest_kcal_per_mol": 2.76}
{"conformer": "5", "shape": "C1-O2-C3-C4 1°; C4-C5-C6-N7 -76°; C5-C6-N7-H16 60°", "energy_above_the_lowest_kcal_per_mol": 4.71}

### C[C@H](c1n[nH]nc1/C=N/O)[C@H]1CCCCc2ccoc21

{"conformer": "1", "shape": "C1-C2-C3-N4 -69°; N6-C7-C8-N9 178°; C8-N9-O10-H27 179°; C1-C2-C11-C12 176°", "energy_above_the_lowest_kcal_per_mol": 0.00}
{"conformer": "2", "shape": "C1-C2-C3-N4 -37°; N6-C7-C8-N9 160°; C8-N9-O10-H27 -180°; C1-C2-C11-C12 57°", "energy_above_the_lowest_kcal_per_mol": 2.32}
{"conformer": "3", "shape": "C1-C2-C3-N4 -69°; N6-C7-C8-N9 178°; C8-N9-O10-H27 180°; C1-C2-C11-C12 171°", "energy_above_the_lowest_kcal_per_mol": 3.28}
{"conformer": "4", "shape": "C1-C2-C3-N4 114°; N6-C7-C8-N9 178°; C8-N9-O10-H27 -179°; C1-C2-C11-C12 168°", "energy_above_the_lowest_kcal_per_mol": 3.32}
{"conformer": "5", "shape": "C1-C2-C3-N4 -68°; N6-C7-C8-N9 -4°; C8-N9-O10-H27 -180°; C1-C2-C11-C12 176°", "energy_above_the_lowest_kcal_per_mol": 3.38}

### C[C@H](c1n[nH]nc1/C=N\O)[C@H]1CCCCc2ccoc21

{"conformer": "1", "shape": "C1-C2-C3-N4 -55°; N6-C7-C8-N9 -2°; C8-N9-O10-H27 1°; C1-C2-C11-C12 60°; hydrogen bond O10-H···N6 1.84 Å", "energy_above_the_lowest_kcal_per_mol": 0.00}
{"conformer": "2", "shape": "C1-C2-C3-N4 -53°; N6-C7-C8-N9 -2°; C8-N9-O10-H27 1°; C1-C2-C11-C12 64°; hydrogen bond O10-H···N6 1.84 Å", "energy_above_the_lowest_kcal_per_mol": 0.21}
{"conformer": "3", "shape": "C1-C2-C3-N4 -66°; N6-C7-C8-N9 138°; C8-N9-O10-H27 -178°; C1-C2-C11-C12 171°", "energy_above_the_lowest_kcal_per_mol": 0.78}
{"conformer": "4", "shape": "C1-C2-C3-N4 1°; N6-C7-C8-N9 142°; C8-N9-O10-H27 -177°; C1-C2-C11-C12 -60°", "energy_above_the_lowest_kcal_per_mol": 0.79}
{"conformer": "5", "shape": "C1-C2-C3-N4 -65°; N6-C7-C8-N9 1°; C8-N9-O10-H27 0°; C1-C2-C11-C12 170°; hydrogen bond O10-H···N6 1.84 Å", "energy_above_the_lowest_kcal_per_mol": 1.04}